Effects of one substituent, calculated (isolated molecules, 298.15 K, ±0.7 kcal/mol)

**Bond dissociation enthalpy**

substituent: molecule; product; bond dissociation enthalpy (kcal/mol)
dimethylamino: CN(C)CC(=O)OCC1CC1; CN(C)C[C]=O + [O]CC1CC1; 97.7
methoxy: COCC(=O)OCC1CC1; COC[C]=O + [O]CC1CC1; 98.9
methylthio: CSCC(=O)OCC1CC1; CSC[C]=O + [O]CC1CC1; 99.2
fluoro: O=C(CF)OCC1CC1; O=[C]CF + [O]CC1CC1; 99.6
cyclopropyl: O=C(CC1CC1)OCC1CC1; O=[C]CC1CC1 + [O]CC1CC1; 99.6
vinyl: C=CCC(=O)OCC1CC1; C=CC[C]=O + [O]CC1CC1; 99.7
methyl: CCC(=O)OCC1CC1; CC[C]=O + [O]CC1CC1; 99.8
ethynyl: C#CCC(=O)OCC1CC1; C#CC[C]=O + [O]CC1CC1; 99.8
acetyl: CC(=O)CC(=O)OCC1CC1; CC(=O)C[C]=O + [O]CC1CC1; 100.0
cyano: N#CCC(=O)OCC1CC1; N#CC[C]=O + [O]CC1CC1; 101.1
methylsulfonyloxy: CS(=O)(=O)OCC(=O)OCC1CC1; CS(=O)(=O)OC[C]=O + [O]CC1CC1; 101.2
phosphono: O=C(CP(=O)(O)O)OCC1CC1; O=[C]CP(=O)(O)O + [O]CC1CC1; 103.0

**Exchange of bromine for amino with N**

substituent: molecule; product; reaction enthalpy (kcal/mol)
nitro: O=[N+]([O-])C(Br)Cc1ccc(C(F)(F)F)cc1; NC(Cc1ccc(C(F)(F)F)cc1)[N+](=O)[O-] + Br; -6.7
bromo: FC(F)(F)c1ccc(CC(Br)Br)cc1; NC(Br)Cc1ccc(C(F)(F)F)cc1 + Br; -5.1
acetoxy: CC(=O)OC(Br)Cc1ccc(C(F)(F)F)cc1; CC(=O)OC(N)Cc1ccc(C(F)(F)F)cc1 + Br; -1.9
mercapto: FC(F)(F)c1ccc(CC(S)Br)cc1; NC(S)Cc1ccc(C(F)(F)F)cc1 + Br; 0.3
carbamoyl: NC(=O)C(Br)Cc1ccc(C(F)(F)F)cc1; NC(=O)C(N)Cc1ccc(C(F)(F)F)cc1 + Br; 0.9
formyl: O=CC(Br)Cc1ccc(C(F)(F)F)cc1; NC(C=O)Cc1ccc(C(F)(F)F)cc1 + Br; 2.8
2-thienyl: FC(F)(F)c1ccc(CC(Br)c2cccs2)cc1; NC(Cc1ccc(C(F)(F)F)cc1)c1cccs1 + Br; 3.1
2-hydroxyethyl: OCCC(Br)Cc1ccc(C(F)(F)F)cc1; NC(CCO)Cc1ccc(C(F)(F)F)cc1 + Br; 3.2
H: FC(F)(F)c1ccc(CCBr)cc1; NCCc1ccc(C(F)(F)F)cc1 + Br; 4.5